Isomers (computed, gas phase, 298.15 K)

C6H9NO (±0.18 kcal/mol)

isomer: enthalpy above the lowest of these (kcal/mol)
CC#C[C@@H]1C[N@@]1OC: 0.0
CC#C[C@@H]1C[N@]1OC: 0.8

C10H18N4 (±0.6 kcal/mol)

c1nnc(CC[C@@H]2CCCCNC2)[nH]1: 0.0
CN(C)c1nc[nH]c1NC1CCCC1: 1.8
CN(C)[C@@H]1Cc2nnn(C(C)(C)C)c21: 56.6

C18H27N3 (±0.9 kcal/mol)

c1nnc2c(n1)C[C@@H](C[C@H]1CC[C@@H]3CCCC[C@H]3C1)CC2: 0.0
CN(c1cccnc1)[C@@H]1CC[C@@H]2[C@H](CC[C@@H]3CCN[C@H]32)C1: 4.3
c1ccc(NC[C@@H]2C[C@H]3NCC[C@@H]3C[C@@H]3CCN[C@@H]23)cc1: 6.3
c1ccc(CCC[C@@H]2CC[C@@H]3NCN[C@@H]4CNC[C@]234)cc1: 11.0
CNc1cccc(/C=N/[C@@H]2CNC[C@H]3CCCCC[C@@H]32)c1: 12.4
Nc1cccc(/N=N/[C@@]23CCCCCC[C@@H]2CCCC3)c1: 18.7

C9H13NO2 (±0.5 kcal/mol)

CC/C(=N\Cc1ccco1)OC: 0.0
C/N=C(\CCOC)c1ccco1: 11.9
C#C[C@@H](CCO)C(=O)NCC=C: 18.7
CC#CC/C(=N\CC(C)=O)OC: 23.1
C#CC/C(=N\CCC(C)=O)OC: 24.6
CC#CCC(=O)O/N=C/C(C)C: 39.9

C12H20BN3O5S (±0.9 kcal/mol)

CO[C@]1(OCCS)CC[C@@](B(O)O)(C(=O)c2nc[nH]n2)CC1: 0.0
O=S(=O)(c1nn[nH]c1B(O)O)[C@@H]1CCC[C@H]2OCCC[C@@H]2C1: 1.5
CC[C@@H](c1cnc([C@@H](C)S)n1C(=O)O)[C@H]1NOC[C@@H]1B(O)O: 4.9
CS[C@@H]1[C@@H]([C@@H](C)CB(O)O)[C@@H](Oc2nnon2)C[C@@H]1C(C)=O: 41.5

C14H24BrN5O3 (±0.3 kcal/mol)

CO[C@@H](C)O[C@H]1[C@@H](Br)C[C@@H]2C[C@H](Nc3nnno3)N[C@@]21C(C)C: 0.0
CO[C@@H](C)O[C@@H]1[C@H](Br)C[C@H]2C[C@H](Nc3nnno3)N[C@]21C(C)C: 5.5
CO[C@@H](C)O[C@@H]1[C@@H](Br)C[C@H]2C[C@@H](Nc3nnno3)N[C@@]21C(C)C: 15.5
CO[C@@H](C)O[C@H]1[C@@H](Br)C[C@@H]2C[C@H](Nc3nnno3)N[C@]21C(C)C: 17.4

C18H22N4O2 (±0.3 kcal/mol)

O/N=C/c1cc(CN[C@@]23CCCO[C@@H]2CCC3)c2ncncc2c1: 0.0
O/N=C/c1cc(CN[C@@]23CCCO[C@H]2CCC3)c2ncncc2c1: 0.5
O/N=C\c1cc(CN[C@@]23CCCO[C@H]2CCC3)c2ncncc2c1: 2.7
O/N=C\c1cc(CN[C@@]23CCCO[C@@H]2CCC3)c2ncncc2c1: 3.3

C8H14ClN3O7 (±0.3 kcal/mol)

CO[C@@H]1O[C@@](N)(C(=O)O)[C@H]([N+](=O)[O-])C[C@](N)(O)[C@@H]1Cl: 0.0
CO[C@@H]1O[C@@](N)(C(=O)O)[C@H]([N+](=O)[O-])C[C@@](N)(O)[C@@H]1Cl: 0.6
CO[C@@H]1O[C@@](N)(C(=O)O)[C@@H]([N+](=O)[O-])C[C@@](N)(O)[C@@H]1Cl: 3.5
CO[C@@H]1O[C@@](N)(C(=O)O)[C@@H]([N+](=O)[O-])C[C@](N)(O)[C@@H]1Cl: 4.8